# Bond lengths and angles of CN(C)[C@H](Cc1nnn[nH]1)c1noc(N)n1 (calculated, gas phase, atoms numbered as in the SMILES, hydrogens last)

bond,length (Å)
C1-N2,1.458
N2-C3,1.456
N2-C4,1.457
C4-C5,1.540
C5-C6,1.490
C6:N7,1.317
N7:N8,1.359
N8:N9,1.291
N9:N10,1.341
C4-C11,1.500
C11:N12,1.300
N12:O13,1.422
O13:C14,1.328
C14-N15,1.347
C14:N16,1.303
N10:C6,1.337
N16:C11,1.377

angle,value (degrees)
C1-N2-C3,109.4
C1-N2-C4,110.9
C3-N2-C4,111.1
N2-C4-C5,111.9
N2-C4-C11,110.3
C5-C4-C11,110.8
C4-C5-C6,115.2
C5-C6-N7,125.0
C5-C6-N10,126.9
N7-C6-N10,108.1
C6-N7-N8,105.9
N7-N8-N9,110.8
N8-N9-N10,106.2
N9-N10-C6,109.0